Calculated electron affinities of radicals (isolated molecules, 298.15 K, ±2 kJ/mol):

radical: anion, electron affinity (kJ/mol)
O=C(O)[CH]N[SiH3]: O=C(O)[CH-]N[SiH3], 126.3
C#CN1CC[C](C(N)=O)CC1=O: C#CN1CC[C-](C(N)=O)CC1=O, 183.5
C#CN1CCC(C(N)=O)[CH]C1=O: C#CN1CCC(C(N)=O)[CH-]C1=O, 224.2
NCC1(C[O])CCCC([N+](=O)[O-])C1: NCC1(C[O-])CCCC([N+](=O)[O-])C1, 247.9
COc1ccc(C[C](C=O)c2ccncc2)cc1: COc1ccc(C[C-](C=O)c2ccncc2)cc1, 253.0
N#C[C]1CC(c2ccccc2)OC1=O: N#C[C-]1CC(c2ccccc2)OC1=O, 282.0
[C]#CN1CCC(C(N)=O)CC1=O: [C-]#CN1CCC(C(N)=O)CC1=O, 286.0
C#CN1CCC(C([NH])=O)CC1=O: C#CN1CCC(C([NH-])=O)CC1=O, 328.0